# Conformers, calculated (gas phase, atoms numbered as in the SMILES, hydrogens last, machine-learned potential, ±0.1 kcal/mol)

## C=CCC(=C=O)c1ccc(OC)cc1

conformer: shape, ΔE (kcal/mol)
1: C1-C2-C3-C4 -7°; C2-C3-C4-C5 106°; C3-C4-C7-C8 2°; C9-C10-O11-C12 0°, 0.00
2: C1-C2-C3-C4 -6°; C2-C3-C4-C5 105°; C3-C4-C7-C8 -176°; C9-C10-O11-C12 -1°, 0.16
3: C1-C2-C3-C4 6°; C2-C3-C4-C5 -101°; C3-C4-C7-C8 167°; C9-C10-O11-C12 -1°, 0.20
4: C1-C2-C3-C4 -126°; C2-C3-C4-C5 -112°; C3-C4-C7-C8 -171°; C9-C10-O11-C12 -1°, 0.56

## FC(F)[C@H](c1ccccc1)C1CC1

1: F1-C2-C4-C5 -168°; C2-C4-C5-C6 113°; C2-C4-C11-C12 -84°, 0.00
2: F1-C2-C4-C5 -170°; C2-C4-C5-C6 -79°; C2-C4-C11-C12 -89°, 0.06
3: F1-C2-C4-C5 -57°; C2-C4-C5-C6 -43°; C2-C4-C11-C12 158°, 0.47
4: F1-C2-C4-C5 -167°; C2-C4-C5-C6 -46°; C2-C4-C11-C12 94°, 0.57
5: F1-C2-C4-C5 -61°; C2-C4-C5-C6 -79°; C2-C4-C11-C12 15°, 1.96

## C#C[C@H](N)C(=O)NCC1CC1

1: C2-C3-N4-H14 -166°; C2-C3-C5-O6 158°; C3-C5-N7-C8 -177°; C5-N7-C8-C9 144°; N7-C8-C9-C10 150°, 0.00
2: C2-C3-N4-H14 -39°; C2-C3-C5-O6 -44°; C3-C5-N7-C8 174°; C5-N7-C8-C9 -94°; N7-C8-C9-C10 149°; hydrogen bond N7-H···N4 2.13 Å, 0.07
3: C2-C3-N4-H14 158°; C2-C3-C5-O6 -80°; C3-C5-N7-C8 -176°; C5-N7-C8-C9 92°; N7-C8-C9-C10 -79°, 0.10
4: C2-C3-N4-H14 -41°; C2-C3-C5-O6 -44°; C3-C5-N7-C8 172°; C5-N7-C8-C9 -80°; N7-C8-C9-C10 -82°, 0.37
5: C2-C3-N4-H14 75°; C2-C3-C5-O6 -36°; C3-C5-N7-C8 -179°; C5-N7-C8-C9 91°; N7-C8-C9-C10 152°; hydrogen bond N7-H···N4 2.14 Å, 0.46

## C=C[C@H](C)C[C@H](C=C)c1cccs1

1: C1-C2-C3-C4 -119°; C2-C3-C5-C6 -63°; C3-C5-C6-C7 -65°; C5-C6-C7-C8 118°; C5-C6-C9-C10 -118°, 0.00
2: C1-C2-C3-C4 -120°; C2-C3-C5-C6 -176°; C3-C5-C6-C7 179°; C5-C6-C7-C8 115°; C5-C6-C9-C10 -121°, 0.40
3: C1-C2-C3-C4 4°; C2-C3-C5-C6 -172°; C3-C5-C6-C7 -180°; C5-C6-C7-C8 115°; C5-C6-C9-C10 -121°, 0.52
4: C1-C2-C3-C4 -120°; C2-C3-C5-C6 -176°; C3-C5-C6-C7 -180°; C5-C6-C7-C8 -1°; C5-C6-C9-C10 -115°, 0.58
5: C1-C2-C3-C4 4°; C2-C3-C5-C6 -171°; C3-C5-C6-C7 -179°; C5-C6-C7-C8 -1°; C5-C6-C9-C10 -113°, 0.66

## C=C[C@H](C)C[C@@H](C=C)c1cccs1

1: C1-C2-C3-C4 -119°; C2-C3-C5-C6 -63°; C3-C5-C6-C7 177°; C5-C6-C7-C8 -115°; C5-C6-C9-C10 121°, 0.00
2: C1-C2-C3-C4 8°; C2-C3-C5-C6 -58°; C3-C5-C6-C7 -179°; C5-C6-C7-C8 -114°; C5-C6-C9-C10 123°, 1.37
3: C1-C2-C3-C4 -120°; C2-C3-C5-C6 -178°; C3-C5-C6-C7 59°; C5-C6-C7-C8 -120°; C5-C6-C9-C10 121°, 1.63
4: C1-C2-C3-C4 -119°; C2-C3-C5-C6 -172°; C3-C5-C6-C7 69°; C5-C6-C7-C8 11°; C5-C6-C9-C10 112°, 2.54
5: C1-C2-C3-C4 121°; C2-C3-C5-C6 -172°; C3-C5-C6-C7 69°; C5-C6-C7-C8 13°; C5-C6-C9-C10 106°, 2.92

## C#CCCN(C)/C=C/N

1: C2-C3-C4-N5 -178°; C3-C4-N5-C6 -68°; C4-N5-C7-C8 -140°; C7-C8-N9-H20 134°, 0.00
2: C2-C3-C4-N5 77°; C3-C4-N5-C6 -71°; C4-N5-C7-C8 -143°; C7-C8-N9-H20 -12°, 0.76
3: C2-C3-C4-N5 77°; C3-C4-N5-C6 -70°; C4-N5-C7-C8 -139°; C7-C8-N9-H20 13°, 0.90
4: C2-C3-C4-N5 -71°; C3-C4-N5-C6 -65°; C4-N5-C7-C8 -146°; C7-C8-N9-H20 -135°, 1.21
5: C2-C3-C4-N5 -175°; C3-C4-N5-C6 -65°; C4-N5-C7-C8 8°; C7-C8-N9-H20 -12°, 1.35